Calculated positions (Å), displacements from the relaxed shape (Å), forces (eV/Å, ±0.009) and work on the way back, half of force times distance (eV), distorted molecules. Atoms in the order of the SMILES, hydrogens last

C[C@@](N)(O)c1ccc(C(F)(F)F)cc1

| atom | x (Å) | y (Å) | z (Å) | dx (Å) | dy (Å) | dz (Å) | Fx (eV/Å) | Fy (eV/Å) | Fz (eV/Å) | work (eV) |
| --- | --- | --- | --- | --- | --- | --- | --- | --- | --- | --- |
| C1 | -2.64 | 0.28 | 1.07 | -0.07 | -0.06 | -0.01 | 2.32 | 3.88 | -0.62 | 0.19 |
| C2 | -1.57 | -0.72 | 0.81 | -0.01 | 0.07 | -0.12 | -2.28 | 0.22 | 9.78 | 0.57 |
| N3 | -1.24 | -1.33 | 2.21 | -0.07 | -0.10 | -0.04 | -2.67 | 9.96 | -2.75 | 0.35 |
| O4 | -2.01 | -1.71 | 0.18 | 0.12 | 0.12 | 0.05 | -7.58 | -7.76 | -3.79 | 1.02 |
| C5 | -0.45 | -0.20 | 0.22 | -0.12 | 0.10 | 0.04 | 9.02 | 1.76 | -4.01 | 0.53 |
| C6 | 0.64 | 0.52 | 0.92 | 0.03 | 0.05 | 0.07 | -0.71 | -1.33 | -8.69 | 0.35 |
| C7 | 1.79 | 1.06 | 0.10 | 0.07 | 0.09 | -0.08 | -9.18 | -7.27 | -1.51 | 0.59 |
| C8 | 1.94 | 0.71 | -1.21 | 0.05 | 0.01 | -0.04 | -2.40 | -0.72 | 1.15 | 0.09 |
| C9 | 3.18 | 1.11 | -1.89 | 0.08 | -0.09 | 0.00 | -11.11 | 10.53 | -1.26 | 0.92 |
| F10 | 3.56 | 2.38 | -1.37 | 0.04 | 0.00 | 0.04 | -0.51 | -0.19 | -0.35 | 0.02 |
| F11 | 4.09 | 0.47 | -1.75 | -0.05 | 0.12 | 0.01 | 12.49 | -9.80 | 1.60 | 0.89 |
| F12 | 2.93 | 1.34 | -3.18 | 0.04 | -0.01 | 0.02 | 0.03 | 0.03 | -1.08 | 0.01 |
| C13 | 0.90 | -0.05 | -1.81 | -0.05 | 0.02 | 0.04 | 4.25 | -0.84 | -5.05 | 0.22 |
| C14 | -0.13 | -0.64 | -1.22 | 0.03 | -0.07 | -0.05 | -2.63 | 2.05 | 4.39 | 0.22 |
| H15 | -2.17 | 1.17 | 1.65 | -0.03 | 0.00 | 0.02 | -0.85 | -1.28 | -1.10 | 0.00 |
| H16 | -3.45 | -0.03 | 1.67 | 0.00 | -0.02 | 0.05 | -1.23 | -0.91 | 0.39 | -0.02 |
| H17 | -2.87 | 0.62 | 0.04 | 0.01 | -0.07 | -0.06 | -0.63 | 0.09 | 0.96 | 0.04 |
| H18 | -1.86 | -1.52 | 2.88 | 0.13 | -0.04 | 0.09 | -4.10 | 0.21 | 2.59 | 0.15 |
| H19 | -0.69 | -1.99 | 2.29 | -0.11 | 0.06 | 0.12 | 7.62 | -8.05 | -0.47 | 0.69 |
| H20 | -3.02 | -2.08 | 0.68 | -0.05 | 0.00 | 0.15 | 4.73 | 1.78 | -2.31 | 0.29 |
| H21 | 0.39 | 0.64 | 1.85 | -0.09 | -0.03 | -0.06 | -0.25 | 1.27 | 5.05 | 0.16 |
| H22 | 2.39 | 1.61 | 0.50 | -0.06 | 0.04 | -0.20 | 7.04 | 6.23 | 4.87 | 0.57 |
| H23 | 1.23 | -0.36 | -2.95 | 0.15 | -0.08 | -0.05 | -1.36 | 0.71 | 2.77 | 0.20 |
| H24 | -0.92 | -1.15 | -1.70 | -0.03 | 0.02 | -0.01 | 0.01 | -0.56 | -0.57 | 0.00 |

Sum of the work: 8.04 eV. Energy above the relaxed shape: 7.62 eV

O=C(O)[C@@H](Br)Cc1ccc(F)cc1

| atom | x (Å) | y (Å) | z (Å) | dx (Å) | dy (Å) | dz (Å) | Fx (eV/Å) | Fy (eV/Å) | Fz (eV/Å) | work (eV) |
| --- | --- | --- | --- | --- | --- | --- | --- | --- | --- | --- |
| O1 | -1.27 | -0.75 | -2.38 | -0.01 | 0.01 | 0.00 | 1.24 | -0.31 | -0.18 | 0.01 |
| C2 | -0.06 | -0.83 | -2.33 | 0.01 | -0.02 | -0.02 | -0.77 | 1.98 | 0.98 | 0.03 |
| O3 | 0.65 | -1.92 | -2.57 | 0.00 | -0.01 | 0.01 | 0.83 | 0.34 | 0.05 | 0.00 |
| C4 | 0.85 | 0.38 | -1.90 | 0.03 | 0.04 | 0.01 | -1.02 | -1.51 | -0.77 | 0.05 |
| Br5 | 1.32 | 1.24 | -3.58 | 0.00 | 0.00 | -0.01 | 0.13 | 0.17 | -0.14 | 0.00 |
| C6 | 0.13 | 1.31 | -0.99 | 0.00 | 0.00 | -0.02 | 0.65 | -0.70 | 1.85 | 0.02 |
| C7 | -0.10 | 0.65 | 0.40 | -0.01 | -0.03 | 0.02 | 1.82 | 0.84 | -0.81 | 0.03 |
| C8 | -1.30 | 0.06 | 0.72 | 0.01 | -0.02 | 0.01 | 0.44 | 0.26 | -0.14 | 0.00 |
| C9 | -1.49 | -0.54 | 1.95 | 0.00 | 0.00 | 0.01 | -2.32 | -1.10 | 0.02 | 0.00 |
| C10 | -0.46 | -0.59 | 2.83 | -0.02 | -0.04 | -0.01 | 2.04 | 1.44 | -0.63 | 0.05 |
| F11 | -0.62 | -1.13 | 4.02 | -0.01 | 0.01 | -0.01 | -0.25 | -0.71 | 1.14 | 0.01 |
| C12 | 0.78 | 0.02 | 2.55 | 0.00 | -0.01 | 0.00 | -1.34 | 0.13 | -1.87 | 0.00 |
| C13 | 0.99 | 0.65 | 1.31 | 0.04 | 0.01 | -0.01 | -2.91 | -1.29 | 0.72 | 0.07 |
| H14 | 0.02 | -2.56 | -2.85 | -0.01 | 0.03 | 0.01 | -0.71 | -1.08 | -0.39 | 0.01 |
| H15 | 1.76 | -0.01 | -1.48 | 0.01 | 0.02 | 0.02 | 0.31 | 0.00 | 0.10 | 0.00 |
| H16 | -0.79 | 1.62 | -1.39 | 0.03 | 0.01 | 0.02 | -1.33 | 0.31 | -0.80 | 0.03 |
| H17 | 0.73 | 2.19 | -0.86 | -0.02 | -0.01 | 0.01 | 0.29 | 0.44 | 0.12 | 0.00 |
| H18 | -2.08 | 0.09 | 0.00 | 0.04 | 0.00 | 0.01 | -0.55 | -0.07 | -0.33 | 0.01 |
| H19 | -2.47 | -1.02 | 2.20 | -0.04 | -0.02 | -0.01 | 1.11 | 0.54 | -0.17 | 0.03 |
| H20 | 1.53 | 0.00 | 3.26 | -0.04 | 0.00 | -0.02 | 1.32 | -0.10 | 1.42 | 0.04 |
| H21 | 1.89 | 1.14 | 1.07 | 0.00 | 0.03 | -0.01 | 1.00 | 0.42 | -0.17 | -0.01 |

Sum of the work: 0.38 eV. Energy above the relaxed shape: 0.40 eV

C/C(=C/CCO)OC(F)(F)F

| atom | x (Å) | y (Å) | z (Å) | dx (Å) | dy (Å) | dz (Å) | Fx (eV/Å) | Fy (eV/Å) | Fz (eV/Å) | work (eV) |
| --- | --- | --- | --- | --- | --- | --- | --- | --- | --- | --- |
| C1 | -2.09 | 0.87 | 0.45 | 0.03 | -0.01 | -0.17 | -4.68 | 3.84 | 3.54 | 0.39 |
| C2 | -0.87 | 0.38 | 0.25 | -0.06 | -0.22 | 0.28 | 7.24 | -0.98 | -10.39 | 1.56 |
| C3 | -0.55 | -0.38 | -0.98 | 0.03 | -0.07 | -0.01 | -3.07 | 4.43 | 6.37 | 0.23 |
| C4 | 0.71 | -0.52 | -1.46 | -0.02 | 0.08 | 0.16 | 4.38 | -2.31 | -7.19 | 0.71 |
| C5 | 1.24 | -1.90 | -1.19 | -0.08 | 0.01 | -0.08 | 1.24 | 1.29 | 4.80 | 0.24 |
| O6 | 1.82 | -2.04 | 0.32 | 0.15 | -0.19 | 0.06 | -5.56 | 3.37 | 0.04 | 0.74 |
| O7 | 0.36 | 1.78 | 0.17 | 0.11 | 0.32 | -0.13 | -3.63 | -5.62 | 3.53 | 1.33 |
| C8 | 0.61 | 1.61 | 1.55 | 0.05 | -0.01 | -0.05 | -5.23 | 1.67 | -1.73 | 0.10 |
| F9 | -0.33 | 2.40 | 2.33 | -0.04 | -0.03 | 0.09 | 1.40 | -1.29 | -1.16 | 0.06 |
| F10 | 0.43 | 0.36 | 2.19 | -0.12 | -0.10 | -0.07 | 1.75 | 2.21 | -1.31 | 0.17 |
| F11 | 1.70 | 2.20 | 1.60 | -0.06 | 0.05 | -0.07 | 4.73 | 0.64 | 2.98 | 0.23 |
| H12 | -2.12 | 0.70 | 1.49 | -0.03 | 0.01 | -0.21 | -1.36 | 0.69 | 2.19 | 0.21 |
| H13 | -2.42 | 1.92 | 0.27 | -0.01 | 0.00 | -0.21 | 1.17 | -0.72 | -0.11 | -0.01 |
| H14 | -2.89 | 0.30 | 0.13 | -0.01 | 0.06 | -0.06 | -1.43 | -1.84 | -1.35 | 0.01 |
| H15 | -1.32 | -0.92 | -1.40 | 0.11 | 0.00 | -0.14 | -1.77 | -1.51 | -0.46 | 0.07 |
| H16 | 0.64 | -0.64 | -2.89 | 0.05 | 0.04 | -0.19 | -0.41 | 0.14 | 3.56 | 0.35 |
| H17 | 1.43 | 0.26 | -1.58 | -0.01 | 0.06 | -0.16 | 0.20 | 0.33 | 1.32 | 0.10 |
| H18 | 0.62 | -2.72 | -1.27 | 0.00 | 0.01 | 0.03 | -2.05 | -1.28 | -0.32 | 0.01 |
| H19 | 2.11 | -2.15 | -1.63 | -0.13 | -0.01 | 0.01 | 2.98 | -0.34 | -2.15 | 0.20 |
| H20 | 0.93 | -1.45 | 0.88 | 0.03 | 0.09 | 0.13 | 4.09 | -2.74 | -2.15 | 0.20 |

Sum of the work: 6.89 eV. Energy above the relaxed shape: 8.35 eV

Cc1ccc(CC(=O)NCS(C)(=O)=O)cc1

| atom | x (Å) | y (Å) | z (Å) | dx (Å) | dy (Å) | dz (Å) | Fx (eV/Å) | Fy (eV/Å) | Fz (eV/Å) | work (eV) |
| --- | --- | --- | --- | --- | --- | --- | --- | --- | --- | --- |
| C1 | -1.46 | -3.19 | 2.07 | 0.00 | 0.00 | 0.00 | -0.29 | 0.46 | 0.04 | 0.00 |
| C2 | -1.27 | -2.26 | 0.90 | 0.00 | 0.00 | 0.00 | 3.93 | -5.89 | -0.98 | 0.00 |
| C3 | -0.43 | -2.60 | -0.16 | 0.00 | 0.00 | 0.00 | 0.98 | -1.32 | -0.37 | 0.00 |
| C4 | -0.25 | -1.73 | -1.23 | 0.00 | 0.00 | 0.00 | 0.09 | -0.05 | -0.12 | 0.00 |
| C5 | -0.92 | -0.51 | -1.28 | 0.00 | 0.00 | 0.00 | 0.45 | 0.75 | -1.34 | 0.00 |
| C6 | -0.63 | 0.47 | -2.38 | 0.00 | 0.00 | 0.00 | 0.11 | -0.05 | -0.15 | 0.00 |
| C7 | 0.64 | 1.21 | -2.01 | 0.00 | 0.00 | 0.00 | 0.01 | -0.02 | -0.02 | 0.00 |
| O8 | 1.75 | 0.81 | -2.31 | 0.00 | 0.00 | 0.00 | -0.01 | 0.01 | 0.00 | 0.00 |
| N9 | 0.44 | 2.33 | -1.25 | 0.00 | 0.00 | 0.00 | 0.01 | -0.01 | 0.01 | 0.00 |
| C10 | 1.53 | 2.90 | -0.50 | 0.00 | 0.00 | 0.00 | 0.03 | 0.01 | 0.00 | 0.00 |
| S11 | 1.49 | 2.35 | 1.20 | 0.00 | 0.00 | 0.00 | 0.01 | 0.03 | 0.04 | 0.00 |
| C12 | 1.81 | 0.62 | 1.12 | 0.00 | 0.00 | 0.00 | 0.02 | -0.01 | 0.03 | 0.00 |
| O13 | 0.14 | 2.54 | 1.66 | 0.00 | 0.00 | 0.00 | 0.01 | -0.01 | -0.02 | 0.00 |
| O14 | 2.58 | 2.99 | 1.88 | 0.00 | 0.00 | 0.00 | -0.02 | -0.02 | -0.03 | 0.00 |
| C15 | -1.76 | -0.17 | -0.22 | 0.00 | 0.00 | 0.00 | 1.76 | 3.55 | -6.12 | 0.00 |
| C16 | -1.74 | -1.12 | 0.61 | 0.19 | -0.08 | -0.24 | -9.09 | 3.65 | 11.42 | 2.38 |
| H17 | -0.88 | -4.10 | 1.94 | 0.00 | 0.00 | 0.00 | 0.02 | 0.07 | -0.10 | 0.00 |
| H18 | -1.14 | -2.71 | 3.00 | 0.00 | 0.00 | 0.00 | -0.03 | 0.05 | -0.01 | 0.00 |
| H19 | -2.50 | -3.46 | 2.19 | 0.00 | 0.00 | 0.00 | -0.01 | 0.05 | -0.02 | 0.00 |
| H20 | 0.09 | -3.54 | -0.15 | 0.00 | 0.00 | 0.00 | 0.14 | -0.07 | -0.16 | 0.00 |
| H21 | 0.42 | -2.00 | -2.04 | 0.00 | 0.00 | 0.00 | 0.00 | 0.00 | 0.01 | 0.00 |
| H22 | -0.45 | -0.04 | -3.33 | 0.00 | 0.00 | 0.00 | 0.01 | 0.03 | -0.03 | 0.00 |
| H23 | -1.46 | 1.17 | -2.51 | 0.00 | 0.00 | 0.00 | 0.00 | -0.01 | 0.02 | 0.00 |
| H24 | -0.48 | 2.50 | -0.88 | 0.00 | 0.00 | 0.00 | 0.00 | 0.02 | 0.00 | 0.00 |
| H25 | 1.47 | 3.98 | -0.44 | 0.00 | 0.00 | 0.00 | 0.00 | -0.01 | -0.01 | 0.00 |
| H26 | 2.47 | 2.60 | -0.95 | 0.00 | 0.00 | 0.00 | -0.02 | 0.01 | 0.01 | 0.00 |
| H27 | 2.77 | 0.45 | 0.64 | 0.00 | 0.00 | 0.00 | -0.02 | 0.00 | 0.00 | 0.00 |
| H28 | 1.83 | 0.28 | 2.15 | 0.00 | 0.00 | 0.00 | 0.00 | 0.01 | -0.02 | 0.00 |
| H29 | 1.00 | 0.12 | 0.58 | 0.00 | 0.00 | 0.00 | 0.01 | 0.00 | -0.01 | 0.00 |
| H30 | -2.29 | 0.78 | -0.23 | 0.00 | 0.00 | 0.00 | -0.12 | -0.33 | 0.47 | 0.00 |
| H31 | -2.59 | -0.75 | 1.67 | 0.00 | 0.00 | 0.00 | 2.07 | -0.93 | -2.56 | 0.00 |

Sum of the work: 2.38 eV. Energy above the relaxed shape: 2.86 eV

C=C[C@@H](NC(C)=O)S/C=C\Cl

| atom | x (Å) | y (Å) | z (Å) | dx (Å) | dy (Å) | dz (Å) | Fx (eV/Å) | Fy (eV/Å) | Fz (eV/Å) | work (eV) |
| --- | --- | --- | --- | --- | --- | --- | --- | --- | --- | --- |
| C1 | 0.07 | -0.52 | 3.32 | -0.07 | -0.03 | -0.04 | 1.55 | -1.95 | 2.91 | 0.08 |
| C2 | 0.15 | 0.43 | 2.44 | 0.01 | 0.02 | 0.06 | -0.98 | 0.19 | -2.14 | 0.07 |
| C3 | -0.33 | 0.13 | 1.04 | -0.05 | -0.05 | 0.08 | 0.68 | 2.46 | -2.89 | 0.19 |
| N4 | 0.64 | 0.68 | 0.02 | -0.10 | -0.01 | -0.04 | 3.59 | -2.02 | 2.75 | 0.22 |
| C5 | 0.31 | 1.49 | -1.03 | -0.12 | 0.05 | 0.01 | 3.77 | -3.80 | 1.03 | 0.32 |
| C6 | 1.56 | 1.61 | -1.89 | -0.04 | -0.18 | 0.03 | 1.90 | 8.92 | 10.38 | 0.69 |
| O7 | -0.82 | 1.74 | -1.22 | -0.11 | -0.06 | 0.07 | -2.89 | 2.05 | -1.47 | -0.05 |
| S8 | -0.61 | -1.61 | 0.64 | 0.05 | -0.04 | -0.02 | -0.54 | 0.40 | -0.56 | 0.02 |
| C9 | -1.34 | -1.33 | -1.00 | 0.04 | 0.08 | -0.08 | 1.47 | -9.57 | 3.09 | 0.48 |
| C10 | -1.79 | -2.45 | -1.65 | -0.09 | -0.01 | 0.04 | 0.24 | 2.17 | -2.52 | 0.07 |
| Cl11 | -1.51 | -4.07 | -1.14 | -0.08 | 0.00 | 0.06 | -0.07 | 0.55 | -0.16 | 0.00 |
| H12 | 0.52 | -0.32 | 4.30 | 0.06 | -0.11 | -0.06 | -0.45 | 0.02 | -0.04 | 0.01 |
| H13 | -0.13 | -1.62 | 3.22 | 0.04 | -0.11 | 0.01 | -0.33 | 1.36 | -0.54 | 0.08 |
| H14 | 0.52 | 1.44 | 2.66 | 0.05 | 0.01 | 0.08 | -0.27 | -0.54 | -0.16 | 0.02 |
| H15 | -1.16 | 0.77 | 0.64 | 0.02 | 0.01 | -0.10 | -0.28 | -0.76 | 1.32 | 0.07 |
| H16 | 1.68 | 0.31 | 0.13 | 0.01 | -0.01 | -0.03 | -3.18 | 1.26 | -0.48 | 0.02 |
| H17 | 1.50 | 1.33 | -2.74 | 0.00 | 0.11 | 0.11 | -1.08 | -4.74 | -11.19 | 0.88 |
| H18 | 1.55 | 2.79 | -2.11 | 0.01 | -0.05 | 0.06 | 0.30 | -2.12 | 0.52 | -0.07 |
| H19 | 2.61 | 1.46 | -1.44 | 0.05 | -0.11 | 0.03 | -2.13 | -0.20 | -0.42 | 0.05 |
| H20 | -1.61 | -0.45 | -1.21 | -0.03 | -0.05 | 0.06 | -1.78 | 7.08 | -2.16 | 0.22 |
| H21 | -2.15 | -2.28 | -2.78 | 0.02 | 0.05 | -0.13 | 0.48 | -0.77 | 2.71 | 0.19 |

Sum of the work: 3.55 eV. Energy above the relaxed shape: 3.48 eV